## Computed geometry and vibrations (gas phase, Å, at the energy minimum)

### CS[C@@H]1C[C@@H](Cl)CC[C@@H]1B(O)O, C7H14BClO2S

26
C7H14BClO2S
C 0.0391 -2.4960 2.0020
S 0.3719 -0.7642 1.6410
C -0.3602 -0.6708 -0.0295
C 0.5985 -1.1690 -1.1116
C 1.7820 -0.2316 -1.2634
Cl 2.8485 -0.8242 -2.5809
C 1.3448 1.1908 -1.5567
C 0.4082 1.6920 -0.4575
C -0.8055 0.7749 -0.2931
B -1.8594 1.2333 0.7965
O -2.9554 0.4456 0.9802
O -1.7693 2.3850 1.5235
H 0.4476 -2.7019 2.9881
H 0.5258 -3.1468 1.2789
H -1.0327 -2.6818 2.0107
H -1.2443 -1.3087 0.0010
H 0.9502 -2.1759 -0.8857
H 0.0617 -1.2145 -2.0634
H 2.3925 -0.2597 -0.3630
H 0.8247 1.2063 -2.5178
H 2.2202 1.8334 -1.6473
H 0.9609 1.7525 0.4864
H 0.0849 2.7066 -0.7028
H -1.3366 0.7544 -1.2546
H -3.5365 0.7976 1.6578
H -0.9618 2.8724 1.3612

Harmonic vibrations (cm^-1): 36, 58, 69, 111, 119, 143, 173, 208, 238, 255, 269, 308, 400, 417, 431, 441, 508, 517, 571, 586, 648, 693, 746, 769, 826, 869, 901, 923, 966, 977, 980, 1008, 1027, 1034, 1042, 1075, 1092, 1139, 1186, 1194, 1220, 1254, 1270, 1296, 1313, 1329, 1339, 1357, 1373, 1389, 1396, 1403, 1431, 1476, 1484, 1490, 1497, 1504, 2986, 3010, 3032, 3036, 3044, 3060, 3069, 3087, 3093, 3108, 3132, 3148, 3857, 3888
Zero-point energy: 564 kJ/mol
Entropy at 298.15 K (vibrations below 60 cm^-1 counted as 60): 484.9 J/(mol K)
Rotational constants (GHz): 1.043, 0.452, 0.360

### CS[C@@H]1C[C@H](Cl)CC[C@H]1B(O)O, C7H14BClO2S

26
C7H14BClO2S
C 0.7791 -2.8288 -0.3874
S -0.9359 -2.3026 -0.2162
C -0.7939 -0.4859 -0.2979
C -0.4057 -0.0602 -1.7159
C -0.4017 1.4514 -1.8468
Cl 0.0789 1.9020 -3.5174
C 0.5272 2.0930 -0.8399
C 0.1193 1.6813 0.5701
C 0.1136 0.1544 0.7643
B -0.1958 -0.2082 2.2847
O 0.2041 0.6970 3.2258
O -0.7992 -1.3456 2.7159
H 1.3987 -2.4419 0.4174
H 0.7652 -3.9142 -0.3281
H 1.1865 -2.5367 -1.3517
H -1.8270 -0.1728 -0.1111
H 0.5976 -0.4253 -1.9483
H -1.0927 -0.5001 -2.4378
H -1.4126 1.8412 -1.7271
H 0.5037 3.1768 -0.9506
H 1.5488 1.7636 -1.0456
H -0.8787 2.0740 0.7887
H 0.7902 2.1325 1.2983
H 1.1393 -0.1888 0.5665
H 0.0096 0.3797 4.1107
H -1.0184 -1.9361 1.9794

Harmonic vibrations (cm^-1): 36, 58, 72, 106, 160, 168, 200, 222, 231, 269, 293, 309, 346, 425, 443, 458, 480, 514, 580, 642, 713, 758, 764, 772, 824, 867, 891, 946, 972, 977, 997, 1002, 1039, 1060, 1084, 1102, 1115, 1129, 1169, 1210, 1215, 1265, 1273, 1303, 1310, 1330, 1354, 1359, 1373, 1377, 1391, 1404, 1424, 1480, 1486, 1491, 1493, 1503, 2978, 3019, 3024, 3038, 3043, 3054, 3073, 3099, 3108, 3110, 3146, 3150, 3632, 3849
Zero-point energy: 566 kJ/mol
Entropy at 298.15 K (vibrations below 60 cm^-1 counted as 60): 478.8 J/(mol K)
Rotational constants (GHz): 0.988, 0.449, 0.334

### C=Cc1cc(OCC)nn1CNc1cccc(O)c1, C14H17N3O2

36
C14H17N3O2
C -1.9976 3.0756 1.0537
C -1.8182 1.8973 0.4497
C -0.6242 1.5516 -0.3080
C 0.6177 2.1607 -0.3504
C 1.3589 1.3758 -1.2477
O 2.6356 1.6103 -1.5866
C 3.2007 0.6756 -2.5085
C 4.6261 1.0980 -2.7554
N 0.6578 0.3627 -1.7383
N -0.5627 0.4912 -1.1580
C -1.5276 -0.5534 -1.4428
N -1.1720 -1.8327 -0.8778
C -1.1441 -1.9254 0.5278
C -0.0109 -2.4144 1.1800
C -0.0105 -2.5413 2.5617
C -1.1183 -2.1697 3.3143
C -2.2421 -1.6812 2.6561
O -3.3711 -1.3023 3.3229
C -2.2663 -1.5689 1.2730
H -2.8911 3.2692 1.6272
H -1.2602 3.8635 0.9903
H -2.5843 1.1396 0.5426
H 0.9501 3.0239 0.1954
H 2.6110 0.6779 -3.4262
H 3.1441 -0.3263 -2.0802
H 4.6619 2.1034 -3.1695
H 5.0963 0.4152 -3.4615
H 5.1957 1.0846 -1.8285
H -2.4966 -0.2312 -1.0774
H -1.5789 -0.6623 -2.5228
H -0.2914 -2.1342 -1.2720
H 0.8657 -2.6783 0.6041
H 0.8699 -2.9185 3.0626
H -1.1093 -2.2542 4.3930
H -3.2383 -1.4488 4.2617
H -3.1760 -1.2332 0.7957

Harmonic vibrations (cm^-1): 9, 14, 27, 48, 72, 79, 98, 111, 137, 189, 218, 222, 234, 254, 319, 340, 344, 356, 381, 428, 455, 462, 491, 524, 538, 554, 587, 633, 666, 692, 697, 705, 723, 732, 772, 784, 796, 820, 841, 864, 875, 923, 931, 952, 973, 998, 1014, 1023, 1054, 1060, 1091, 1099, 1119, 1148, 1157, 1177, 1182, 1188, 1204, 1231, 1258, 1303, 1313, 1317, 1331, 1345, 1352, 1394, 1404, 1424, 1435, 1442, 1481, 1494, 1503, 1508, 1517, 1524, 1533, 1540, 1552, 1595, 1652, 1671, 1681, 3042, 3051, 3084, 3103, 3131, 3138, 3156, 3166, 3175, 3183, 3190, 3197, 3203, 3251, 3278, 3551, 3844
Zero-point energy: 777 kJ/mol
Entropy at 298.15 K (vibrations below 60 cm^-1 counted as 60): 577.5 J/(mol K)
Rotational constants (GHz): 0.600, 0.221, 0.193

### CNc1cccc2nc([Si](C)(C)[C@@H](C)Cl)cc(CS(N)(=O)=O)c12, C15H22ClN3O2SSi

45
C15H22ClN3O2SSi
C 1.3846 -4.0150 2.9701
N 1.2891 -2.7438 2.2804
C 0.8369 -2.7348 0.9621
C 0.5654 -3.9118 0.2922
C 0.0363 -3.9156 -1.0126
C -0.2619 -2.7433 -1.6448
C 0.0401 -1.5113 -1.0160
N -0.2924 -0.3923 -1.7184
C 0.0611 0.7916 -1.2401
Si -0.5841 2.2872 -2.1770
C 0.5176 3.7650 -1.9116
C -0.7820 1.8723 -3.9783
C -2.3000 2.6482 -1.4530
C -3.2915 1.5049 -1.5694
Cl -2.0952 3.0847 0.2992
C 0.8165 0.9043 -0.0560
C 1.1104 -0.1980 0.7162
C 1.9429 0.0662 1.9452
S 0.9708 0.5751 3.3482
N 0.2490 1.9435 2.8240
O 1.8593 0.9620 4.3960
O -0.0147 -0.4456 3.5698
C 0.6640 -1.4796 0.2699
H 1.6823 -3.8207 3.9970
H 0.4414 -4.5715 2.9786
H 2.1477 -4.6386 2.5069
H 0.8012 -2.0581 2.8426
H 0.7210 -4.8559 0.7897
H -0.1695 -4.8625 -1.4917
H -0.7131 -2.7078 -2.6249
H 0.5913 4.0243 -0.8556
H 1.5221 3.5685 -2.2886
H 0.1272 4.6358 -2.4406
H -1.3101 0.9263 -4.0917
H 0.1940 1.7662 -4.4530
H -1.3322 2.6510 -4.5086
H -2.7127 3.5529 -1.9010
H -2.9024 0.6015 -1.1025
H -4.2415 1.7612 -1.1031
H -3.4697 1.2889 -2.6239
H 1.1614 1.8781 0.2653
H 2.4901 -0.8092 2.2854
H 2.6326 0.8881 1.7662
H -0.6702 1.8055 2.4260
H 0.2869 2.6622 3.5318

Harmonic vibrations (cm^-1): 16, 31, 47, 55, 62, 66, 96, 113, 120, 131, 141, 150, 156, 168, 184, 192, 204, 205, 226, 243, 247, 252, 280, 292, 309, 313, 316, 332, 380, 396, 407, 429, 469, 500, 502, 520, 531, 540, 566, 588, 593, 613, 646, 671, 684, 687, 702, 726, 752, 756, 783, 790, 804, 830, 836, 856, 861, 886, 894, 910, 930, 949, 972, 987, 1005, 1038, 1045, 1082, 1098, 1105, 1122, 1148, 1154, 1178, 1183, 1198, 1202, 1219, 1252, 1286, 1288, 1293, 1296, 1308, 1330, 1362, 1384, 1391, 1407, 1415, 1456, 1457, 1460, 1464, 1466, 1473, 1490, 1492, 1503, 1505, 1515, 1534, 1566, 1589, 1591, 1625, 1655, 2997, 3031, 3033, 3035, 3067, 3086, 3087, 3111, 3112, 3114, 3123, 3128, 3130, 3138, 3155, 3186, 3189, 3215, 3224, 3510, 3525, 3647
Zero-point energy: 941 kJ/mol
Entropy at 298.15 K (vibrations below 60 cm^-1 counted as 60): 704.3 J/(mol K)
Rotational constants (GHz): 0.277, 0.166, 0.120